Interaction energies, computed (isolated molecules, molecules kept rigid in the shapes that they have in contact, zero with the same shapes far apart, ±0.4 kJ/mol)

C=C=CCBr and CBr, Br···Br

| distance (Å) | energy (kJ/mol) |
| --- | --- |
| 3.84 | -10.1 |
| 4.04 | -14.0 |
| 4.24 | -14.9 |
| 4.44 | -14.2 |
| 4.64 | -12.8 |
| 4.94 | -10.3 |
| 5.24 | -7.9 |
| 5.74 | -5.0 |
| 6.24 | -3.2 |
| 7.24 | -1.4 |
| 8.24 | -0.7 |
| 10.24 | -0.2 |

[SiH3]C/C=C/CCl and CSC, C···S

| distance (Å) | energy (kJ/mol) |
| --- | --- |
| 3.06 | -10.1 |
| 3.26 | -15.6 |
| 3.46 | -16.8 |
| 3.66 | -16.0 |
| 3.86 | -14.3 |
| 4.16 | -11.4 |
| 4.46 | -8.8 |
| 4.96 | -5.6 |
| 5.46 | -3.6 |
| 6.46 | -1.6 |
| 7.46 | -0.9 |
| 9.46 | -0.3 |

NC/C=C/CO and c1ccncc1, H···N

| distance (Å) | energy (kJ/mol) |
| --- | --- |
| 1.52 | -17.9 |
| 1.72 | -36.6 |
| 1.92 | -40.6 |
| 2.12 | -38.4 |
| 2.32 | -33.9 |
| 2.62 | -26.6 |
| 2.92 | -20.2 |
| 3.42 | -12.6 |
| 3.92 | -7.7 |
| 4.92 | -2.9 |
| 5.92 | -1.0 |
| 7.92 | -0.1 |